Distorted molecules: computed positions (Å) and forces (eV/Å, ±0.009); atoms in the order of the SMILES, hydrogens last

CC[C@@H]1CC[C@H](O)C1=O

Energy above the relaxed shape: 5.834 eV

atom	x (Å)	y (Å)	z (Å)	Fx (eV/Å)	Fy (eV/Å)	Fz (eV/Å)
C1	2.062	-0.806	0.402	-5.653	-4.243	1.207
C2	1.055	-0.705	1.594	0.956	11.821	-3.768
C3	-0.342	0.104	0.836	-1.091	-2.127	7.126
C4	-1.185	-0.948	0.159	-0.405	1.012	-2.341
C5	-0.959	-0.489	-1.309	-0.041	3.459	0.155
C6	-1.159	1.162	-1.126	7.944	-3.030	-2.831
O7	-0.698	1.960	-2.146	2.765	3.515	-0.094
C8	-0.299	1.383	0.021	0.499	-4.481	1.632
O9	0.469	2.251	0.179	2.017	3.097	0.290
H10	1.351	-1.548	-0.153	2.216	0.547	-0.106
H11	2.909	-1.261	0.715	2.763	-1.420	0.450
H12	2.189	-0.018	-0.239	0.150	2.379	-0.726
H13	1.385	0.397	2.213	-0.481	-3.027	-1.294
H14	0.808	-1.259	2.380	-0.941	-3.370	2.287
H15	-0.965	0.323	1.891	1.596	0.071	-2.452
H16	-2.330	-0.900	0.413	2.352	-0.608	-0.380
H17	-0.662	-1.895	0.109	-0.790	-0.659	1.088
H18	-1.838	-0.656	-1.883	0.072	-1.219	-1.404
H19	0.144	-0.659	-1.716	-2.738	0.153	0.570
H20	-1.992	1.459	-0.816	-8.004	1.573	1.941
H21	0.055	2.727	-1.714	-3.189	-3.440	-1.352

OCCC(O)(O)CS

Energy above the relaxed shape: 4.484 eV

atom	x (Å)	y (Å)	z (Å)	Fx (eV/Å)	Fy (eV/Å)	Fz (eV/Å)
O1	2.060	1.074	0.800	2.537	5.553	-0.819
C2	1.664	0.844	-0.601	8.563	6.215	1.064
C3	0.897	-0.174	-0.559	-8.429	-16.032	-3.055
C4	-0.581	-0.117	-0.004	4.825	-1.112	2.655
O5	-0.392	-0.081	1.464	0.588	1.961	-1.102
O6	-1.042	0.973	-0.603	2.710	0.929	-2.242
C7	-1.433	-1.316	-0.110	1.593	-1.156	2.491
S8	-2.966	-0.895	0.581	-3.470	-0.165	-3.556
H9	2.562	2.136	0.742	-2.266	-4.841	0.624
H10	1.212	1.672	-0.982	-1.419	2.520	-0.901
H11	2.587	0.702	-1.213	-0.509	-0.111	0.478
H12	0.606	-0.637	-1.741	1.156	1.573	2.805
H13	1.335	-1.294	-0.109	-0.688	3.460	-0.953
H14	0.406	0.498	1.505	-0.697	-0.477	0.777
H15	-1.812	1.175	-0.214	-4.771	1.437	1.994
H16	-1.002	-2.221	0.420	-0.311	1.200	-0.908
H17	-1.578	-1.464	-1.093	-0.739	-1.134	-3.504
H18	-2.622	-0.855	1.747	1.328	0.177	4.152

N#C/C=C\c1cccc(C=O)c1

Energy above the relaxed shape: 1.173 eV

atom	x (Å)	y (Å)	z (Å)	Fx (eV/Å)	Fy (eV/Å)	Fz (eV/Å)
N1	2.583	-2.352	-1.394	-1.342	-7.266	-5.571
C2	2.726	-1.490	-0.738	1.711	7.340	5.598
C3	3.008	-0.390	0.126	-1.161	0.746	0.760
C4	2.072	0.446	0.642	0.211	0.551	0.942
C5	0.632	0.450	0.478	-1.725	-0.615	-0.982
C6	-0.150	1.446	1.136	0.283	0.778	0.740
C7	-1.558	1.600	0.988	2.479	-3.073	-1.600
C8	-2.212	0.637	0.135	-0.599	1.799	0.959
C9	-1.520	-0.379	-0.534	3.794	2.116	2.577
C10	-2.197	-1.282	-1.372	-0.255	-2.215	-2.151
O11	-3.392	-1.271	-1.540	-0.626	-0.047	-0.057
C12	-0.051	-0.487	-0.345	-4.435	3.784	1.943
H13	3.987	-0.252	0.522	0.721	-0.210	-0.274
H14	2.360	1.244	1.377	0.310	-0.946	-0.887
H15	0.419	2.155	1.835	-0.949	-0.992	-1.118
H16	-2.005	2.362	1.551	-1.006	0.768	0.348
H17	-3.303	0.779	-0.006	0.865	-0.479	-0.042
H18	-1.574	-2.045	-1.954	-0.360	0.744	0.716
H19	0.365	-1.201	-0.897	2.084	-2.782	-1.900

COO/C=C/CCN

Energy above the relaxed shape: 2.855 eV

atom	x (Å)	y (Å)	z (Å)	Fx (eV/Å)	Fy (eV/Å)	Fz (eV/Å)
C1	-0.395	-0.537	-3.479	-9.927	1.144	8.684
O2	-0.086	0.516	-2.515	1.880	0.065	-0.261
O3	-1.178	0.884	-1.673	-2.130	1.503	-4.072
C4	-1.112	0.530	-0.434	1.218	-3.225	3.306
C5	-0.080	-0.223	0.039	2.422	-0.447	-0.469
C6	0.074	-0.742	1.492	-3.469	-1.998	-2.517
C7	1.084	-0.073	2.212	4.455	3.464	4.616
N8	0.914	1.477	2.467	1.461	-2.846	-0.709
H9	-0.755	-1.432	-2.849	0.687	0.968	-1.064
H10	0.360	-0.750	-3.941	8.414	-1.803	-5.166
H11	-1.255	-0.204	-3.995	-0.508	0.204	-1.196
H12	-2.108	0.653	0.108	1.590	0.194	-0.785
H13	0.933	-0.437	-0.692	-3.234	0.790	2.128
H14	-0.909	-0.618	2.002	0.464	-0.165	-0.240
H15	0.274	-1.861	1.467	-0.193	1.243	-0.024
H16	1.236	-0.453	3.359	-0.122	0.318	-3.006
H17	2.078	-0.020	1.633	-1.269	-0.749	1.143
H18	0.870	1.744	1.516	-0.125	1.194	-1.095
H19	0.021	1.656	2.827	-1.617	0.147	0.725